Computed bond lengths and angles (gas phase, atoms numbered as in the SMILES, hydrogens last)

C/C(=C/c1ccco1)c1ccc(F)cc1:

bond: length (Å)
C1-C2: 1.500
C2=C3: 1.343
C3-C4: 1.448
C4:C5: 1.367
C5:C6: 1.428
C6:C7: 1.355
C7:O8: 1.356
C2-C9: 1.484
C9:C10: 1.396
C10:C11: 1.390
C11:C12: 1.383
C12-F13: 1.344
C12:C14: 1.383
C14:C15: 1.391
O8:C4: 1.370
C15:C9: 1.395

angle: value (degrees)
C1-C2-C3: 121.5
C1-C2-C9: 116.1
C3-C2-C9: 122.4
C2-C3-C4: 127.4
C3-C4-C5: 136.5
C3-C4-O8: 114.1
C5-C4-O8: 109.4
C4-C5-C6: 106.6
C5-C6-C7: 106.2
C6-C7-O8: 110.6
C7-O8-C4: 107.3
C2-C9-C10: 120.5
C2-C9-C15: 120.7
C10-C9-C15: 118.8

C/C(=C/c1cccs1)C1CC1:

bond: length (Å)
C1-C2: 1.501
C2=C3: 1.347
C3-C4: 1.454
C4:C5: 1.377
C5:C6: 1.417
C6:C7: 1.366
C7:S8: 1.711
C2-C9: 1.484
C9-C10: 1.514
C10-C11: 1.498
S8:C4: 1.731
C11-C9: 1.506

angle: value (degrees)
C1-C2-C3: 119.5
C1-C2-C9: 117.8
C3-C2-C9: 122.6
C2-C3-C4: 130.0
C3-C4-C5: 124.3
C3-C4-S8: 125.9
C5-C4-S8: 109.7
C4-C5-C6: 113.8
C5-C6-C7: 112.2
C6-C7-S8: 111.7
C7-S8-C4: 92.6
C2-C9-C10: 119.9
C2-C9-C11: 121.9
C10-C9-C11: 59.5

C/C(=C/c1cccs1)S(C)(=O)=O:

bond: length (Å)
C1-C2: 1.500
C2=C3: 1.345
C3-C4: 1.457
C4:C5: 1.376
C5:C6: 1.418
C6:C7: 1.367
C7:S8: 1.706
C2-S9: 1.779
S9-C10: 1.766
S9=O11: 1.434
S9=O12: 1.436
S8:C4: 1.729

angle: value (degrees)
C1-C2-C3: 122.2
C1-C2-S9: 113.7
C3-C2-S9: 124.1
C2-C3-C4: 131.5
C3-C4-C5: 132.1
C3-C4-S8: 117.3
C5-C4-S8: 110.5
C4-C5-C6: 112.8
C5-C6-C7: 112.8
C6-C7-S8: 111.6
C7-S8-C4: 92.4
C2-S9-C10: 104.5
C2-S9-O11: 106.3
C2-S9-O12: 109.9

C/C(=C\c1cccs1)S(C)(=O)=O:

bond: length (Å)
C1-C2: 1.499
C2=C3: 1.343
C3-C4: 1.445
C4:C5: 1.378
C5:C6: 1.414
C6:C7: 1.368
C7:S8: 1.707
C2-S9: 1.765
S9-C10: 1.768
S9=O11: 1.435
S9=O12: 1.434
S8:C4: 1.729

angle: value (degrees)
C1-C2-C3: 127.8
C1-C2-S9: 116.2
C3-C2-S9: 116.0
C2-C3-C4: 128.5
C3-C4-C5: 124.1
C3-C4-S8: 125.7
C5-C4-S8: 110.2
C4-C5-C6: 113.4
C5-C6-C7: 112.2
C6-C7-S8: 112.0
C7-S8-C4: 92.2
C2-S9-C10: 103.1
C2-S9-O11: 107.9
C2-S9-O12: 109.3

C/C(=C/c1cccs1)[N+](=O)[O-]:

bond: length (Å)
C1-C2: 1.488
C2=C3: 1.334
C3-C4: 1.453
C4:C5: 1.376
C5:C6: 1.416
C6:C7: 1.367
C7:S8: 1.705
C2-N9: 1.471
N9=O10: 1.223
N9-O11: 1.220
S8:C4: 1.725

angle: value (degrees)
C1-C2-C3: 127.7
C1-C2-N9: 112.7
C3-C2-N9: 119.6
C2-C3-C4: 128.5
C3-C4-C5: 131.7
C3-C4-S8: 117.7
C5-C4-S8: 110.5
C4-C5-C6: 112.7
C5-C6-C7: 112.8
C6-C7-S8: 111.5
C7-S8-C4: 92.5
C2-N9-O10: 117.0
C2-N9-O11: 117.5
O10-N9-O11: 125.5

C/C(=C\c1cccs1)c1ccc([N+](=O)[O-])cc1:

bond: length (Å)
C1-C2: 1.505
C2=C3: 1.350
C3-C4: 1.447
C4:C5: 1.378
C5:C6: 1.415
C6:C7: 1.367
C7:S8: 1.709
C2-C9: 1.478
C9:C10: 1.401
C10:C11: 1.386
C11:C12: 1.386
C12-N13: 1.465
N13=O14: 1.223
N13-O15: 1.223
C12:C16: 1.386
C16:C17: 1.386
S8:C4: 1.731
C17:C9: 1.401

angle: value (degrees)
C1-C2-C3: 123.3
C1-C2-C9: 117.9
C3-C2-C9: 118.8
C2-C3-C4: 129.8
C3-C4-C5: 123.9
C3-C4-S8: 126.2
C5-C4-S8: 109.8
C4-C5-C6: 113.6
C5-C6-C7: 112.2
C6-C7-S8: 111.9
C7-S8-C4: 92.5
C2-C9-C10: 120.4
C2-C9-C17: 121.3
C10-C9-C17: 118.3